Computed electron affinities of radicals (isolated molecules, 298.15 K, ±0.5 kcal/mol)

| radical | anion | electron affinity (kcal/mol) |
| --- | --- | --- |
| [CH2]C(=O)CC(=O)NCBr | [CH2-]C(=O)CC(=O)NCBr | 64.8 |
| CC(=O)[CH]C(=O)NCBr | CC(=O)[CH-]C(=O)NCBr | 74.6 |